Tautomers, calculated (gas phase, 298.15 K, ±0.03 eV):

| tautomer A | tautomer B | ΔH (A to B) (eV) | ΔG (A to B) (eV) |
| --- | --- | --- | --- |
| CN(Cc1ccccc1)C(O)=CC#N | CN(Cc1ccccc1)C(=O)CC#N | -0.549 | -0.568 |
| CN(Cc1ccccc1)C(O)=CC(=O)O | CN(Cc1ccccc1)C(=O)CC(=O)O | -0.252 | -0.291 |
| CN(Cc1ccccc1)C(=O)C=C(O)O | CN(Cc1ccccc1)C(=O)CC(=O)O | -0.353 | -0.383 |
| CN(Cc1ccccc1)C(O)=CC(C)(C)C | CN(Cc1ccccc1)C(=O)CC(C)(C)C | -1.062 | -1.075 |
| CN(Cc1ccccc1)C(O)=CC(F)(F)F | CN(Cc1ccccc1)C(=O)CC(F)(F)F | -0.819 | -0.831 |